# Geometry (calculated, gas phase, Å, at the energy minimum)

20
C6H8FNO4
H -0.48 -3.54 1.27
H -1.73 -3.22 0.06
C 0.37 1.52 -0.56
H -1.96 1.01 0.78
C 1.83 1.96 -0.71
H -0.96 -0.01 1.84
O 2.01 3.20 -0.27
O 0.99 -2.04 -0.17
C -0.16 -1.79 0.09
O 2.69 1.25 -1.15
H -1.74 -0.68 -0.82
C -0.78 -0.47 -0.33
C -1.07 -2.76 0.80
C -1.01 0.48 0.87
H -1.70 -2.26 1.53
N 0.11 0.28 -1.20
H 2.95 3.40 -0.37
O 0.07 1.40 0.79
H 0.98 -0.23 -1.33
F -0.43 2.50 -1.09
SMILES: CC(=O)[C@H]1CO[C@@](F)(C(=O)O)N1

41
C13H22N2O3S
H 1.87 2.54 0.40
C -3.13 2.42 -0.47
H -2.54 3.05 1.39
H -3.75 1.56 -0.19
N -2.53 2.11 -1.75
H -1.75 0.79 1.38
O 0.34 1.93 -0.85
H 2.31 0.41 1.01
C 0.09 -3.14 -0.13
H -3.78 3.29 -0.58
C 0.02 2.07 1.50
S 2.19 -4.60 -0.94
H -1.97 2.90 -2.03
H 3.07 -2.45 -1.58
H 0.54 3.70 0.18
H 0.19 -5.30 0.20
C -0.68 1.04 -0.49
C 0.79 2.65 0.31
C -1.26 1.59 0.82
C 2.13 0.61 2.06
H 1.63 -2.87 -2.53
H -1.15 0.80 -2.57
H 2.40 -0.24 2.67
C 1.17 -2.14 -0.54
C 0.82 -4.42 0.26
C 0.68 0.94 2.29
H 1.76 -1.89 0.35
C 2.07 -2.88 -1.53
C 0.61 -0.87 -1.14
H -0.56 -3.33 -0.99
H -0.02 -1.13 -2.00
H -2.31 0.07 -1.46
H -0.52 -2.76 0.69
C -1.68 0.94 -1.64
H -0.21 2.85 2.23
H 1.23 -4.35 1.26
O -0.15 -0.23 -0.13
H 1.41 -0.21 -1.48
H 2.75 1.47 2.35
O 0.03 0.36 3.14
N -2.11 2.73 0.53
SMILES: CC(=O)[C@H]1CO[C@]2(OC[C@H]3CCSC3)CNCN[C@H]12

41
C13H22N2O3S
H -1.15 2.39 -0.68
C 1.51 -0.76 -3.67
H 2.86 0.30 -2.60
H -3.39 -1.21 4.62
C -2.81 -0.19 1.30
N 1.42 -1.99 -2.91
C -0.32 3.08 -0.51
C -2.85 -0.55 3.94
H 2.22 -0.90 -4.49
C 0.80 2.33 0.16
H -2.06 -2.26 2.90
C 0.80 -0.59 -0.95
H 0.10 1.08 -2.14
H -0.90 -2.07 0.68
H -0.02 3.47 -1.48
H 0.47 -1.31 1.51
H 0.56 -2.72 -1.15
H 0.53 -0.56 -4.10
H 2.53 0.72 1.10
O 0.96 2.39 1.36
N 1.91 0.43 -2.93
H -3.10 -1.05 0.70
H -1.02 0.53 2.25
C 0.51 -1.83 -1.78
H -0.51 -1.75 -2.16
C -0.48 -1.12 1.01
C 1.04 0.67 -1.78
C -1.73 -1.26 3.20
H -2.47 0.30 4.50
H 3.61 0.49 -0.28
H -0.85 -1.37 3.83
C 2.57 0.52 0.04
H -0.66 3.89 0.13
C -1.45 -0.43 1.95
S -4.00 0.05 2.66
H 2.33 -2.24 -2.56
H 2.37 2.28 -1.25
H -2.80 0.70 0.67
O -0.28 -0.25 -0.10
O 2.00 -0.77 -0.25
C 1.74 1.54 -0.74
SMILES: CC(=O)[C@H]1CO[C@]2(OC[C@@H]3CCSC3)CNCN[C@H]12

50
C20H26O3S
H -2.26 3.03 0.67
C 1.11 0.19 2.36
C 0.13 -1.27 -0.51
O -4.22 4.20 -0.61
C -2.76 2.46 -1.35
C -0.09 1.07 2.65
H -5.92 3.51 -2.33
H 6.25 -1.61 0.81
H 1.92 0.44 3.05
C -4.07 3.23 -1.32
H 4.90 -2.18 2.80
C -1.36 -1.16 -0.91
H -5.62 1.85 -1.79
S -1.50 0.64 1.61
H 0.92 -4.05 0.99
C -1.58 0.33 -1.12
C -5.17 2.73 -2.23
C 1.16 -3.28 0.26
H 0.72 -1.61 -1.36
C 1.62 0.39 0.93
H -4.78 2.45 -3.21
H 2.96 -2.70 -1.71
H 0.83 -0.85 2.52
C 3.38 -2.58 -0.72
C 0.58 0.19 -0.17
H -3.55 0.54 -1.99
C -2.96 0.94 -1.17
H 5.28 -1.88 -1.45
H 2.57 -2.98 2.54
H 0.97 -3.68 -0.74
H -1.53 4.06 -0.57
C 3.17 -2.74 1.67
H -1.59 -1.75 -1.80
C -1.79 3.04 -0.31
H -1.07 0.62 -2.05
O 0.28 -2.21 0.54
H 1.98 1.42 0.84
H 1.02 0.58 -1.09
O -0.55 2.33 -0.26
C -0.73 0.96 -0.02
H 0.15 2.12 2.49
C 4.69 -2.12 -0.58
H 2.47 -0.26 0.75
C 4.47 -2.29 1.82
H -1.96 -1.54 -0.09
C 5.23 -1.97 0.69
C 2.61 -2.88 0.40
H -2.33 2.61 -2.35
H -0.44 0.95 3.67
H -3.51 0.74 -0.24
SMILES: CC(=O)[C@H]1CO[C@]23SCCC[C@H]2[C@@H](OCc2ccccc2)C[C@H]3C1

50
C20H26O3S
C 2.47 -3.21 -3.05
C 0.48 0.32 -1.21
H -0.87 -0.01 1.32
C 1.05 -3.25 -2.54
H 4.69 0.38 3.62
C 0.70 0.99 0.17
H -3.97 0.89 -3.48
O 0.50 -4.31 -2.31
H -4.92 1.31 -1.23
H -1.75 -2.10 -2.76
H 0.59 -0.85 3.71
H -3.66 -0.47 -2.40
O -0.85 1.98 1.84
H -0.82 2.41 3.79
C 0.37 -1.92 -2.32
H 2.16 -1.00 -1.49
C 2.68 -0.38 3.70
H 3.14 -3.09 -2.21
C -1.09 -2.08 -1.89
H -3.68 2.49 -1.62
C 0.92 1.24 3.34
C -0.54 1.57 3.16
C -3.10 1.08 -0.09
H 2.99 -1.40 3.90
H 3.98 2.71 3.18
C -1.61 1.20 -0.30
C -3.44 0.58 -2.58
H 2.70 -4.15 -3.54
O -1.51 -1.05 -1.00
C 1.89 2.23 3.19
H -3.41 1.75 0.71
H -1.39 2.22 -0.66
H 0.42 -1.38 -3.28
H 0.99 -1.56 -0.30
C -3.85 1.43 -1.38
C 3.64 0.62 3.54
H -1.21 -3.01 -1.34
H -1.15 0.71 3.43
C 3.24 1.93 3.29
H 0.89 0.94 -2.01
H 1.48 0.49 0.74
S -1.68 0.73 -3.00
C -1.06 0.25 -1.36
H 0.98 2.04 0.06
C 1.09 -1.07 -1.27
C 1.33 -0.07 3.60
C -0.67 0.97 0.87
H 2.63 -2.38 -3.73
H -3.35 0.06 0.21
H 1.57 3.25 2.99
SMILES: CC(=O)[C@H]1CO[C@@]23SCCC[C@H]2[C@H](OCc2ccccc2)C[C@H]3C1

32
C11H17NO3
H -0.29 4.56 2.37
C -1.09 -0.23 0.24
H 0.32 1.17 -0.51
H 1.89 -3.23 -2.52
C -1.61 -0.20 -1.98
N -0.58 2.73 2.10
H 0.47 0.16 -2.63
C -1.32 1.94 1.43
O -0.89 4.07 1.80
H -1.16 -1.31 0.40
C 0.22 0.08 -0.46
C -1.20 0.46 1.59
H -2.10 -1.11 -2.30
C 1.35 0.18 1.74
C 1.39 -0.46 0.35
H -2.07 2.34 0.75
O -0.44 -2.77 -1.65
H 1.31 -1.55 0.44
H -0.01 0.53 3.39
H 2.13 -0.24 2.37
C 0.30 -1.89 -2.02
H -2.13 0.12 2.06
H -0.15 -1.07 2.66
H 2.35 -0.24 -0.13
C 1.66 -2.17 -2.60
H 1.67 -1.88 -3.65
H -1.85 0.61 -2.67
O -2.08 0.18 -0.69
C -0.01 -0.01 2.43
H 1.55 1.25 1.65
C -0.08 -0.42 -1.88
H 2.42 -1.59 -2.09
SMILES: CC(=O)[C@H]1CO[C@H]2[C@H]1CCC[C@H]2/C=N/O